## Reaction thermochemistry, computed (isolated molecules, 298.15 K, ±0.6 kcal/mol)

| reaction | reaction enthalpy (kcal/mol) | ΔG (kcal/mol) |
| --- | --- | --- |
| CC(=O)CC#CCOC(C)=O + [H][H] = CC(=O)OCC#CCC(C)O | -16.3 | -6.6 |